A relaxed molecule, computed positions (Å). Atoms in the order of the SMILES, hydrogens last

{"atoms": ["C", "C", "O", "C", "C", "O", "C", "N", "C", "F", "F", "F", "H", "H", "H", "H", "H", "H"],
 "positions": [[0.184, 1.346, -2.395], [-0.114, 0.194, -1.484], [-0.78, -0.758, -1.838], [0.476, 0.27, -0.089], [-0.213, -0.684, 0.891], [-0.149, -2.014, 0.483], [-1.615, -0.238, 1.098], [-2.701, 0.138, 1.218], [0.504, -0.628, 2.25], [0.475, 0.616, 2.737], [1.778, -0.983, 2.114], [-0.065, -1.434, 3.131], [-0.374, 2.218, -2.053], [-0.107, 1.102, -3.411], [1.243, 1.601, -2.352], [1.529, -0.014, -0.16], [0.435, 1.296, 0.277], [-0.507, -2.029, -0.417]]}

Bonds of each atom but hydrogen, with their lengths:
C1: C2 1.499, H13 1.090, H14 1.085, H15 1.090
C2: C1 1.499, O3 1.215, C4 1.517
O3: C2 1.215
C4: C2 1.517, C5 1.531, H16 1.093, H17 1.090
C5: C4 1.531, O6 1.393, C7 1.486, C9 1.538
O6: C5 1.393, H18 0.969
C7: C5 1.486, N8 1.155
N8: C7 1.155
C9: C5 1.538, F10 1.336, F11 1.330, F12 1.323
F10: C9 1.336
F11: C9 1.330
F12: C9 1.323

Double bond: C2=O3
Triple bond: C7#N8

SMILES: CC(=O)C[C@](O)(C#N)C(F)(F)F